# Reaction enthalpies from bond strengths, calculated (isolated molecules, 298.15 K, bond dissociation enthalpies in kJ/mol, ±1.9 kJ/mol)

silylcyclopentane, [SiH3]C1CCCC1 + bromine, BrBr → hydrogen bromide, Br + [SiH3]C1(Br)CCCC1
Broken: H-C in silylcyclopentane, [SiH3]C1CCCC1 384, Br-Br in bromine, BrBr 192
Formed: H-Br in hydrogen bromide, Br 365, C-Br in [SiH3]C1(Br)CCCC1 274
ΔH = 576 - 639 = -63 kJ/mol